**Electron affinities of radicals, calculated (isolated molecules, 298.15 K, machine-learned potential, ±2 kJ/mol)**

radical: anion | electron affinity (kJ/mol)
[CH2]C(=O)c1cnno1: [CH2-]C(=O)c1cnno1 | 259.0
[O]CC(Cl)C1CC1: [O-]CC(Cl)C1CC1 | 226.3
O=C([N]CO)NCCO: O=C([N-]CO)NCCO | 302.2
[O]CNC(=O)NCCO: O=C(NC[O-])NCCO | 309.1
O=C([N]CCO)NCO: O=C([N-]CCO)NCO | 296.2
[O]CCNC(=O)NCO: O=C(NCO)NCC[O-] | 251.6
[S]C1C=CC=CC=C1: [S-]C1C=CC=CC=C1 | 225.1
CCCCC[CH]C(N)=O: CCCCC[CH-]C(N)=O | 142.7
CCCCCCC([NH])=O: CCCCCCC([NH-])=O | 279.7
CC(C)(C)C1(F)[N]C1F: CC(C)(C)C1(F)[N-]C1F | 264.9